Computed conformers of CC(=O)N[C@@](O)(C#N)CF (isolated molecules, atoms numbered as in the SMILES, hydrogens last, from a machine-learned potential, ±0.1 kcal/mol):

{"conformer": "1", "shape": "C1-C2-N4-C5 -171°; C2-N4-C5-O6 -54°; N4-C5-O6-H15 54°; N4-C5-C9-F10 -52°; hydrogen bond O6-H···O3 1.93 Å", "delta_e_kcal_per_mol": 0.00}
{"conformer": "2", "shape": "C1-C2-N4-C5 172°; C2-N4-C5-O6 -52°; N4-C5-O6-H15 57°; N4-C5-C9-F10 49°; hydrogen bond O6-H···O3 2.04 Å", "delta_e_kcal_per_mol": 0.91}
{"conformer": "3", "shape": "C1-C2-N4-C5 -172°; C2-N4-C5-O6 -54°; N4-C5-O6-H15 56°; N4-C5-C9-F10 -172°; hydrogen bond O6-H···O3 1.95 Å", "delta_e_kcal_per_mol": 3.74}
{"conformer": "4", "shape": "C1-C2-N4-C5 170°; C2-N4-C5-O6 -177°; N4-C5-O6-H15 -170°; N4-C5-C9-F10 168°", "delta_e_kcal_per_mol": 4.05}
{"conformer": "5", "shape": "C1-C2-N4-C5 179°; C2-N4-C5-O6 35°; N4-C5-O6-H15 -41°; N4-C5-C9-F10 59°; hydrogen bond O6-H···O3 1.79 Å", "delta_e_kcal_per_mol": 4.59}